Tautomers, calculated (gas phase, 298.15 K, ±0.016 eV)

tautomer A	tautomer B	ΔH (A to B) (eV)	ΔG (A to B) (eV)
CC#CC=C(N)C#N	CC#CCC(=N)C#N	0.302	0.295